Computed reaction enthalpies from bond strengths (isolated molecules, 298.15 K, bond dissociation enthalpies in kcal/mol, machine-learned potential, ±0.5 kcal/mol)

NCc1cnc(S)cn1 + CCl → C + NCc1ncc(S)nc1Cl; broken H-C in NCc1cnc(S)cn1 107.8, C-Cl in CCl 83.6; formed H-C in C 104.7, C-Cl in NCc1ncc(S)nc1Cl 92.5; ΔH 191.4 - 197.2 = -5.8 kcal/mol

Nc1cnc(F)cn1 + ClCl → Cl + Nc1cnc(F)c(Cl)n1; broken H-C in Nc1cnc(F)cn1 108.7, Cl-Cl in ClCl 57.8; formed H-Cl in Cl 103.0, C-Cl in Nc1cnc(F)c(Cl)n1 91.7; ΔH 166.5 - 194.7 = -28.2 kcal/mol

Nc1cnc([N+](=O)[O-])cn1 + N → Nc1cnc(N)cn1 + O=[NH+][O-]; broken C-N in Nc1cnc([N+](=O)[O-])cn1 68.1, N-H in N 107.2; formed C-N in Nc1cnc(N)cn1 103.7, N-H in O=[NH+][O-] 70.4; ΔH 175.3 - 174.1 = 1.2 kcal/mol

O=C(O)c1cnc(Br)cn1 + F → Fc1cnc(Br)cn1 + O=CO; broken C-C in O=C(O)c1cnc(Br)cn1 101.1, F-H in F 136.3; formed C-F in Fc1cnc(Br)cn1 125.0, C-H in O=CO 98.4; ΔH 237.4 - 223.4 = 14.0 kcal/mol